# Computed tautomers (isolated molecules, 298.15 K, ±3 kJ/mol)

| tautomer A | tautomer B | ΔH (A to B) (kJ/mol) | ΔG (A to B) (kJ/mol) |
| --- | --- | --- | --- |
| CCNC(=O)C(N)C(C)C | CCNC(O)=C(N)C(C)C | 111.0 | 109.4 |
| CCNC(=O)C(N)C(C)C | CCNC(O)C(=N)C(C)C | 94.4 | 94.8 |
| CCNC(=O)C(N)C(C)C | CCN=C(O)C(N)C(C)C | 58.4 | 59.7 |
| NC(=O)c1ccccc1Cl | N=C(O)c1ccccc1Cl | 51.6 | 53.3 |
| N#Cc1cscc1C(N)=O | N#Cc1cscc1C(=N)O | 50.8 | 52.1 |
| CC(=O)Nc1ccc2ccc(S(C)(=O)=O)nc2c1 | CC(=O)N=c1ccc2ccc(S(C)(=O)=O)[nH]c-2c1 | 116.3 | 116.9 |
| CC(=O)Nc1ccc2ccc(S(C)(=O)=O)nc2c1 | C=C(O)Nc1ccc2ccc(S(C)(=O)=O)nc2c1 | 98.8 | 101.3 |
| CC(=O)Nc1ccc2ccc(S(C)(=O)=O)nc2c1 | CC(O)=Nc1ccc2ccc(S(C)(=O)=O)nc2c1 | 38.9 | 41.4 |
| CC(=O)Nc1ccc2ccc(S(C)(=O)=O)nc2c1 | C=C(O)N=c1ccc2ccc(S(C)(=O)=O)[nH]c-2c1 | 187.7 | 191.1 |
| COC(=O)CNC(=O)c1cccc(N(C)C)c1 | COC(=O)CN=C(O)c1cccc(N(C)C)c1 | 55.7 | 60.4 |
| COC(=O)CNC(=O)c1cccc(N(C)C)c1 | COC(O)=CN=C(O)c1cccc(N(C)C)c1 | 140.8 | 144.3 |
| COC(=O)CNC(=O)c1cccc(N(C)C)c1 | COC(O)=CNC(=O)c1cccc(N(C)C)c1 | 91.9 | 95.4 |